**Computed geometry (isolated molecules, Å, at the energy minimum)**

CS[C@@H](N)C(=O)NCBr, C4H9BrN2OS

18
C4H9BrN2OS
H -3.272 -1.287 0.770
H -2.570 0.185 1.528
Br -3.134 0.578 -0.865
S 1.224 -0.588 -1.504
H 1.562 1.754 -1.062
C -0.153 -0.218 0.812
N -1.237 -1.011 0.529
H 1.975 0.831 1.280
H 1.040 1.417 -2.720
O -0.249 0.844 1.389
H 1.211 -1.840 0.463
N 2.232 -0.124 1.064
H -1.099 -1.717 -0.176
H -0.153 1.401 -1.406
H 3.104 -0.145 0.557
C -2.541 -0.495 0.688
C 0.876 1.173 -1.674
C 1.182 -0.757 0.326

Rotational constants (GHz): 1.663, 0.523, 0.458

CN([C@@H]1CC[C@@H](N)S1)[C@@H]1CCc2nnncc21, C11H17N5S

34
C11H17N5S
C -0.045 -1.195 2.311
C 1.054 -2.153 2.730
C -1.827 1.016 -1.677
H 0.461 2.178 -3.650
C -0.340 1.448 0.919
N -3.934 2.046 -1.928
C 0.122 -0.953 0.816
S 1.978 -0.859 0.577
C -0.686 0.190 -1.147
N -2.313 2.415 -3.545
N -3.540 2.603 -3.056
H -0.078 0.546 -4.026
H 0.072 -0.256 2.853
H 0.730 1.675 0.944
C -0.067 1.315 -3.251
C 2.375 -1.577 2.243
H 0.907 -3.127 2.257
H 2.688 -0.752 2.882
H -1.043 -1.581 2.515
H -0.208 -1.835 0.269
H -3.499 0.844 -0.310
H -0.725 1.470 1.936
C 0.523 0.775 -1.933
H 0.950 1.599 -1.361
H 1.090 -2.309 3.808
N 3.422 -2.562 2.247
H 1.307 0.038 -2.088
H 3.223 -3.285 1.567
C -3.103 1.254 -1.229
H -0.851 2.229 0.360
H -0.848 -0.843 -1.471
N -0.629 0.158 0.305
C -1.480 1.641 -2.862
H 4.311 -2.152 1.997

Rotational constants (GHz): 1.257, 0.208, 0.187

CN([C@@H]1CC[C@@H](N)S1)[C@H]1CCc2nnncc21, C11H17N5S

34
C11H17N5S
H 1.975 0.511 2.710
C -2.423 1.249 1.861
H 0.846 -2.785 1.075
C 1.760 -0.014 -2.899
H 2.754 -0.024 -0.956
H 2.230 -0.952 -3.205
C 1.018 0.911 3.015
H -3.341 0.986 2.382
S -0.570 -1.053 -2.085
H -2.591 2.200 1.351
C 1.761 0.102 -1.387
H 1.339 -1.942 -0.914
N 0.452 -0.819 0.524
C 0.831 -0.981 -0.851
H -2.182 -0.814 1.278
C 0.035 -2.063 1.151
N 0.971 1.465 4.240
N 0.190 -0.511 -4.712
C 0.312 -0.032 -3.363
H -0.861 -2.500 0.696
H -0.112 0.970 -3.325
C -1.257 1.390 2.796
C -1.928 0.168 0.879
N -0.153 1.969 4.706
H -2.361 0.251 -0.113
H 1.399 1.089 -1.096
H -0.164 -1.890 2.208
H -0.140 1.117 0.138
H 0.451 -1.488 -4.762
H 2.297 0.799 -3.386
C -0.108 0.859 2.233
N -1.287 1.941 4.001
H -0.762 -0.438 -5.043
C -0.381 0.326 0.851

Rotational constants (GHz): 1.036, 0.221, 0.209